# Conformers (computed, gas phase, atoms numbered as in the SMILES, hydrogens last, machine-learned potential, ±0.004 eV)

## CC(C)(C)c1cc(C=O)n[nH]1

conformer,shape,energy above the lowest (eV)
1,C1-C2-C5-C6 120°; C6-C7-C8-O9 0°,0.000
2,C1-C2-C5-C6 180°; C6-C7-C8-O9 0°,0.014
3,C1-C2-C5-C6 0°; C6-C7-C8-O9 180°,0.167

## CS(=O)(=O)[C@@]12CCCC[C@@H]1C[C@@H](O)NC2

conformer,shape,energy above the lowest (eV)
1,C1-S2-C5-C6 61°; C11-C12-O13-H31 170°; hydrogen bond N14-H···O3 2.24 Å,0.000
2,C1-S2-C5-C6 51°; C11-C12-O13-H31 177°,0.011
3,C1-S2-C5-C6 -176°; C11-C12-O13-H31 61°,0.021
4,C1-S2-C5-C6 52°; C11-C12-O13-H31 80°; hydrogen bond O13-H···O3 1.95 Å,0.047
5,C1-S2-C5-C6 55°; C11-C12-O13-H31 169°; hydrogen bond N14-H···O3 2.24 Å,0.100

## CS(=O)(=O)[C@@]12CCCC[C@H]1C[C@@H](O)NC2

conformer,shape,energy above the lowest (eV)
1,C1-S2-C5-C6 47°; C11-C12-O13-H31 172°; S2 on C5 axial; C15 on C5 equatorial; C11 on C10 equatorial; S2 on C5 axial; C6 on C5 equatorial; C9 on C10 equatorial; O13 on C12 equatorial; hydrogen bond N14-H···O4 2.09 Å,0.000
2,C1-S2-C5-C6 156°; C11-C12-O13-H31 65°; S2 on C5 axial; C15 on C5 equatorial; C11 on C10 equatorial; S2 on C5 axial; C6 on C5 equatorial; C9 on C10 equatorial; O13 on C12 equatorial,0.072
3,C1-S2-C5-C6 55°; C11-C12-O13-H31 41°; hydrogen bond O13-H···O4 1.91 Å,0.106
4,C1-S2-C5-C6 -88°; C11-C12-O13-H31 171°; S2 on C5 axial; C15 on C5 equatorial; C11 on C10 equatorial; S2 on C5 axial; C6 on C5 equatorial; C9 on C10 equatorial; O13 on C12 equatorial; hydrogen bond N14-H···O3 2.06 Å,0.107
5,C1-S2-C5-C6 47°; C11-C12-O13-H31 -31°; S2 on C5 axial; C15 on C5 equatorial; C11 on C10 equatorial; S2 on C5 axial; C6 on C5 equatorial; C9 on C10 equatorial; O13 on C12 equatorial; hydrogen bond N14-H···O4 2.14 Å,0.140

## O=[N+]([O-])c1cccc(/C=C/CBr)c1

conformer,shape,energy above the lowest (eV)
1,O1-N2-C4-C5 -1°; C7-C8-C9-C10 15°; C9-C10-C11-Br12 114°,0.000
2,O1-N2-C4-C5 0°; C7-C8-C9-C10 -173°; C9-C10-C11-Br12 113°,0.001
3,O1-N2-C4-C5 178°; C7-C8-C9-C10 168°; C9-C10-C11-Br12 113°,0.001
4,O1-N2-C4-C5 0°; C7-C8-C9-C10 7°; C9-C10-C11-Br12 -115°,0.003